## Calculated electron affinities of radicals (isolated molecules, 298.15 K, from a machine-learned potential, ±0.6 kcal/mol)

| radical | anion | electron affinity (kcal/mol) |
| --- | --- | --- |
| [O]c1ccc2cc(Br)oc2c1 | [O-]c1ccc2cc(Br)oc2c1 | 56.0 |
| [NH]C(=O)c1cccc(C=COc2ccccc2)c1 | [NH-]C(=O)c1cccc(C=COc2ccccc2)c1 | 72.4 |